# Enthalpies of isomers, computed (isolated molecules, 298.15 K)

## C10H15NOS (±0.2 kcal/mol)

| isomer | ΔH relative to the lowest isomer listed (kcal/mol) |
| --- | --- |
| C#C[C@@]12CCC[C@@H]1CO[C@H](CN)S2 | 0.0 |
| C#C[C@@]12CCC[C@H]1CO[C@H](CN)S2 | 1.9 |
| C#C[C@@]12CCC[C@@H]1CO[C@@H](CN)S2 | 3.0 |
| C#C[C@@]12CCC[C@H]1CO[C@@H](CN)S2 | 5.6 |

## C13H21ClN6O4 (±0.3 kcal/mol)

| isomer | ΔH relative to the lowest isomer listed (kcal/mol) |
| --- | --- |
| CC[C@@H]1CN[C@](CN)(C(=O)OC)[C@@H](NC(=O)c2nnno2)C[C@H]1Cl | 0.0 |
| CC[C@@H]1CN[C@@](CN)(C(=O)OC)[C@@H](NC(=O)c2nnno2)C[C@@H]1Cl | 3.0 |
| CC[C@@H]1CN[C@](CN)(C(=O)OC)[C@@H](NC(=O)c2nnno2)C[C@@H]1Cl | 3.4 |
| CC[C@@H]1CN[C@@](CN)(C(=O)OC)[C@H](NC(=O)c2nnno2)C[C@H]1Cl | 4.8 |

## C12H26N2S (±0.2 kcal/mol)

| isomer | ΔH relative to the lowest isomer listed (kcal/mol) |
| --- | --- |
| CN(C)[C@@H]1[C@H](C(C)(C)C)NCC[C@@]1(C)S | 0.0 |
| CN(C)[C@@H]1[C@H](C(C)(C)C)NCC[C@]1(C)S | 1.4 |
| CN(C)[C@@H]1[C@@H](C(C)(C)C)NCC[C@@]1(C)S | 2.7 |
| CN(C)[C@@H]1[C@@H](C(C)(C)C)NCC[C@]1(C)S | 4.5 |

## C10H18N2O2 (±0.2 kcal/mol)

| isomer | ΔH relative to the lowest isomer listed (kcal/mol) |
| --- | --- |
| C=C[C@@H]1COCN[C@H](C(C)=O)[C@@H]1CN | 0.0 |
| C=C[C@@H]1COCN[C@H](C(C)=O)[C@H]1CN | 0.2 |
| C=C[C@@H]1COCN[C@@H](C(C)=O)[C@H]1CN | 1.0 |
| C=C[C@@H]1COCN[C@@H](C(C)=O)[C@@H]1CN | 1.2 |

## C17H20O (±0.8 kcal/mol)

| isomer | ΔH relative to the lowest isomer listed (kcal/mol) |
| --- | --- |
| Cc1ccc([C@H]2CC[C@H](c3ccco3)CC2)cc1 | 0.0 |
| COc1ccc([C@H]2C=C[C@@H](C3CCC3)C=C2)cc1 | 43.3 |
| C#CC[C@@H](C=C)C[C@@H](C=C)c1ccc(OC)cc1 | 73.5 |

## C8H15N3S (±0.2 kcal/mol)

| isomer | ΔH relative to the lowest isomer listed (kcal/mol) |
| --- | --- |
| C1CN[C@@H]2N[C@@H]3CSN[C@@H]3[C@H]2C1 | 0.0 |
| C1CN[C@@H]2N[C@@H]3CSN[C@@H]3[C@@H]2C1 | 0.8 |
| C1CN[C@@H]2N[C@@H]3CSN[C@H]3[C@@H]2C1 | 8.1 |
| C1CN[C@@H]2N[C@@H]3CSN[C@H]3[C@H]2C1 | 17.7 |

## C7H13NO3 (±0.2 kcal/mol)

| isomer | ΔH relative to the lowest isomer listed (kcal/mol) |
| --- | --- |
| O=NO[C@@H]1CCC[C@H](CO)C1 | 0.0 |
| O=NO[C@@H]1CCC[C@@H](CO)C1 | 0.2 |

## C4H8N2O3 (±0.19 kcal/mol)

| isomer | ΔH relative to the lowest isomer listed (kcal/mol) |
| --- | --- |
| COC/C=N/C[N+](=O)[O-] | 0.0 |
| COC/C=N\C[N+](=O)[O-] | 1.4 |